# Effects of one substituent, calculated (gas phase, 298.15 K, ±2 kJ/mol)

## Bond dissociation enthalpy

substituent: molecule, product, bond dissociation enthalpy (kJ/mol)
- ethyl: C#Cc1nc(CC)c[nH]1, C#CC1=NC(CC)=C[N]1 + [H], 383.0
- fluoro: C#Cc1nc(F)c[nH]1, C#CC1=NC(F)=C[N]1 + [H], 374.5
- cyano: C#Cc1nc(C#N)c[nH]1, C#CC1=NC(C#N)=C[N]1 + [H], 400.6
- carbamoyl: C#Cc1nc(C(N)=O)c[nH]1, C#CC1=NC(C(N)=O)=C[N]1 + [H], 398.2
- nitro: C#Cc1nc([N+](=O)[O-])c[nH]1, C#CC1=NC([N+](=O)[O-])=C[N]1 + [H], 406.7
- H: C#Cc1ncc[nH]1, C#CC1=NC=C[N]1 + [H], 391.5
- chloro: C#Cc1nc(Cl)c[nH]1, C#CC1=NC(Cl)=C[N]1 + [H], 378.2
- hydroxy: C#Cc1nc(O)c[nH]1, C#CC1=NC(O)=C[N]1 + [H], 355.6
- methoxycarbonyl: C#Cc1nc(C(=O)OC)c[nH]1, C#CC1=NC(C(=O)OC)=C[N]1 + [H], 400.3
- isopropyl: C#Cc1nc(C(C)C)c[nH]1, C#CC1=NC(C(C)C)=C[N]1 + [H], 382.8
- acetamido: C#Cc1nc(NC(C)=O)c[nH]1, C#CC1=NC(NC(C)=O)=C[N]1 + [H], 366.7
- aminomethyl: C#Cc1nc(CN)c[nH]1, C#CC1=NC(CN)=C[N]1 + [H], 382.8
- benzyl: C#Cc1nc(Cc2ccccc2)c[nH]1, C#CC1=NC(Cc2ccccc2)=C[N]1 + [H], 379.9
- acetyl: C#Cc1nc(C(C)=O)c[nH]1, C#CC1=NC(C(C)=O)=C[N]1 + [H], 397.8
- carboxy: C#Cc1nc(C(=O)O)c[nH]1, C#CC1=NC(C(=O)O)=C[N]1 + [H], 404.5
- tert-butyl: C#Cc1nc(C(C)(C)C)c[nH]1, C#CC1=NC(C(C)(C)C)=C[N]1 + [H], 383.3
- vinyl: C#Cc1nc(C=C)c[nH]1, C#CC1=NC(C=C)=C[N]1 + [H], 373.7
- cyclopropyl: C#Cc1nc(C2CC2)c[nH]1, C#CC1=NC(C2CC2)=C[N]1 + [H], 364.3
- trifluoromethyl: C#Cc1nc(C(F)(F)F)c[nH]1, C#CC1=NC(C(F)(F)F)=C[N]1 + [H], 406.2
- methoxy: C#Cc1nc(OC)c[nH]1, C#CC1=NC(OC)=C[N]1 + [H], 346.8
- methylsulfonyl: C#Cc1nc(S(C)(=O)=O)c[nH]1, C#CC1=NC(S(C)(=O)=O)=C[N]1 + [H], 403.2
- dimethylamino: C#Cc1nc(N(C)C)c[nH]1, C#CC1=NC(N(C)C)=C[N]1 + [H], 329.4
- mercapto: C#Cc1nc(S)c[nH]1, C#CC1=NC(S)=C[N]1 + [H], 361.6
- formyl: C#Cc1nc(C=O)c[nH]1, C#CC1=NC(C=O)=C[N]1 + [H], 400.4
- hydroxymethyl: C#Cc1nc(CO)c[nH]1, C#CC1=NC(CO)=C[N]1 + [H], 382.1
- methylthio: C#Cc1nc(SC)c[nH]1, C#CC1=NC(SC)=C[N]1 + [H], 351.5
- phenyl: C#Cc1nc(-c2ccccc2)c[nH]1, C#CC1=NC(c2ccccc2)=C[N]1 + [H], 371.1
- ethynyl: C#Cc1c[nH]c(C#C)n1, C#CC1=C[N]C(C#C)=N1 + [H], 382.3
- acetoxy: C#Cc1nc(OC(C)=O)c[nH]1, C#CC1=NC(OC(C)=O)=C[N]1 + [H], 377.2
- amino: C#Cc1nc(N)c[nH]1, C#CC1=NC(N)=C[N]1 + [H], 338.6
- bromo: C#Cc1nc(Br)c[nH]1, C#CC1=NC(Br)=C[N]1 + [H], 379.2

- fluoro: Fc1ccc(-c2ccco2)cc1, Fc1[c]cc(-c2ccco2)cc1 + [H], 482.2
- nitro: O=[N+]([O-])c1ccc(-c2ccco2)cc1, O=[N+]([O-])c1[c]cc(-c2ccco2)cc1 + [H], 483.9
- methoxy: COc1ccc(-c2ccco2)cc1, COc1[c]cc(-c2ccco2)cc1 + [H], 471.3
- methyl: Cc1ccc(-c2ccco2)cc1, Cc1[c]cc(-c2ccco2)cc1 + [H], 471.1
- H: c1ccc(-c2ccco2)cc1, [c]1cccc(-c2ccco2)c1 + [H], 471.4
- trifluoromethyl: FC(F)(F)c1ccc(-c2ccco2)cc1, FC(F)(F)c1[c]cc(-c2ccco2)cc1 + [H], 477.9

## Imine formation with methylamine with CN

substituent: molecule, product, reaction enthalpy (kJ/mol)
- aminomethyl: NCC(=O)CC(N)=O, CN=C(CN)CC(N)=O + O, -3.4
- H: NC(=O)CC=O, CN=CCC(N)=O + O, -25.5
- trimethylsilyl: C[Si](C)(C)C(=O)CC(N)=O, CN=C(CC(N)=O)[Si](C)(C)C + O, -15.8
- benzyl: NC(=O)CC(=O)Cc1ccccc1, CN=C(CC(N)=O)Cc1ccccc1 + O, -3.0
- vinyl: C=CC(=O)CC(N)=O, C=CC(CC(N)=O)=NC + O, -7.5
- carboxy: NC(=O)CC(=O)C(=O)O, CN=C(CC(N)=O)C(=O)O + O, -42.3